**Conformers (calculated, gas phase, atoms numbered as in the SMILES, hydrogens last, ±0.4 kJ/mol)**

**CS[C@@H]1N[C@@H]2CCCC[C@@H](O)[C@H]2CCS1**

conformer: shape | relative energy (kJ/mol)
- 1: C1-S2-C3-N4 -60°; C9-C10-O11-H31 -60° | 0.00
- 2: C1-S2-C3-N4 -60°; C9-C10-O11-H31 53° | 2.41
- 3: C1-S2-C3-N4 179°; C9-C10-O11-H31 -60° | 4.81
- 4: C1-S2-C3-N4 179°; C9-C10-O11-H31 -174° | 6.98
- 5: C1-S2-C3-N4 -59°; C9-C10-O11-H31 -171° | 10.49

**CS[C@@H]1N[C@@H]2CCCC[C@H](O)[C@@H]2CCS1**

- 1: C1-S2-C3-N4 61°; C9-C10-O11-H31 -150°; hydrogen bond O11-H···N4 2.14 Å | 0.00
- 2: C1-S2-C3-N4 -158°; C9-C10-O11-H31 -152°; hydrogen bond O11-H···N4 2.17 Å | 7.75
- 3: C1-S2-C3-N4 54°; C9-C10-O11-H31 59°; hydrogen bond N4-H···O11 2.24 Å | 8.17
- 4: C1-S2-C3-N4 -87°; C9-C10-O11-H31 -156°; hydrogen bond O11-H···N4 2.22 Å | 8.92

**CS[C@@H]1NC[C@@H](OCCC(C)=O)[C@@H]1C=O**

- 1: C1-S2-C3-N4 -70°; C5-C6-O7-C8 -173°; C6-O7-C8-C9 -161°; O7-C8-C9-C10 69°; C8-C9-C10-C11 -156° | 0.00
- 2: C1-S2-C3-N4 51°; C5-C6-O7-C8 -100°; C6-O7-C8-C9 -85°; O7-C8-C9-C10 88°; C8-C9-C10-C11 -167° | 1.46
- 3: C1-S2-C3-N4 -66°; C5-C6-O7-C8 -164°; C6-O7-C8-C9 180°; O7-C8-C9-C10 -180°; C8-C9-C10-C11 -179° | 4.46
- 4: C1-S2-C3-N4 -63°; C5-C6-O7-C8 -90°; C6-O7-C8-C9 -83°; O7-C8-C9-C10 178°; C8-C9-C10-C11 -180° | 9.92
- 5: C1-S2-C3-N4 -67°; C5-C6-O7-C8 -162°; C6-O7-C8-C9 76°; O7-C8-C9-C10 49°; C8-C9-C10-C11 51° | 10.05